## Conformers (calculated, isolated molecules, atoms numbered as in the SMILES, hydrogens last, ±0.4 kJ/mol)

### N#C[C@H]1C[C@H](C=O)CO1

| conformer | shape | ΔE (kJ/mol) |
| --- | --- | --- |
| 1 | C4-C5-C6-O7 6° | 0.00 |
| 2 | C4-C5-C6-O7 122° | 3.25 |
| 3 | C4-C5-C6-O7 -127° | 3.52 |

16
N#C[C@H]1C[C@H](C=O)CO1 conformer 1, 0.00 kJ/mol
N 2.58 -2.34 0.26
C 1.61 -1.86 -0.17
C 0.38 -1.22 -0.67
C -0.55 -0.82 0.50
C -0.37 0.70 0.59
C -1.58 1.47 0.10
O -2.62 0.97 -0.23
C 0.82 0.97 -0.34
O 0.70 -0.02 -1.35
H -0.09 -1.89 -1.38
H -1.59 -1.05 0.25
H -0.28 -1.33 1.42
H -0.15 1.05 1.60
H -1.43 2.56 0.05
H 1.77 0.85 0.20
H 0.80 1.94 -0.82

16
N#C[C@H]1C[C@H](C=O)CO1 conformer 2, 3.25 kJ/mol
N 1.05 0.31 -3.17
C 0.22 0.21 -2.37
C -0.80 0.07 -1.30
C -0.38 -0.99 -0.29
C 0.54 -0.21 0.67
C 0.21 -0.51 2.10
O 0.98 -0.97 2.91
C 0.23 1.27 0.33
O -0.89 1.26 -0.55
H -1.76 -0.11 -1.76
H -1.28 -1.33 0.23
H 0.11 -1.85 -0.73
H 1.59 -0.44 0.50
H -0.84 -0.28 2.39
H -0.05 1.86 1.20
H 1.09 1.73 -0.16

16
N#C[C@H]1C[C@H](C=O)CO1 conformer 3, 3.52 kJ/mol
N -2.69 0.88 -1.85
C -1.70 1.10 -1.30
C -0.43 1.33 -0.57
C -0.44 0.62 0.78
C 0.12 -0.77 0.43
C 1.21 -1.16 1.40
O 2.32 -1.51 1.09
C 0.61 -0.63 -1.01
O 0.66 0.77 -1.27
H -0.26 2.40 -0.50
H -1.43 0.59 1.23
H 0.23 1.15 1.46
H -0.66 -1.53 0.52
H 0.93 -1.10 2.47
H -0.09 -1.11 -1.71
H 1.61 -1.03 -1.16

### c1cnc(CCc2cc3ccccc3cn2)nc1

| conformer | shape | ΔE (kJ/mol) |
| --- | --- | --- |
| 1 | N3-C4-C5-C6 -120°; C4-C5-C6-C7 61°; C5-C6-C7-C8 -103° | 0.00 |
| 2 | N3-C4-C5-C6 -55°; C4-C5-C6-C7 -66°; C5-C6-C7-C8 -7° | 2.54 |
| 3 | N3-C4-C5-C6 -73°; C4-C5-C6-C7 179°; C5-C6-C7-C8 -108° | 3.23 |
| 4 | N3-C4-C5-C6 -75°; C4-C5-C6-C7 -61°; C5-C6-C7-C8 -94° | 3.98 |
| 5 | N3-C4-C5-C6 -89°; C4-C5-C6-C7 180°; C5-C6-C7-C8 -179° | 9.70 |

### CS(=O)(=O)[C@H]1CC[C@H]2CNCN[C@]2(F)C1

| conformer | shape | ΔE (kJ/mol) |
| --- | --- | --- |
| 1 | C1-S2-C5-C6 -49°; S2 on C5 axial; C9 on C8 equatorial; N12 on C13 equatorial; F14 on C13 axial; C7 on C8 equatorial; F14 on C13 axial; C15 on C13 equatorial | 0.00 |
| 2 | C1-S2-C5-C6 -156°; S2 on C5 axial; C9 on C8 equatorial; N12 on C13 equatorial; F14 on C13 axial; C7 on C8 equatorial; F14 on C13 axial; C15 on C13 equatorial | 7.69 |
| 3 | C1-S2-C5-C6 176° | 9.84 |
| 4 | C1-S2-C5-C6 65° | 10.15 |
| 5 | C1-S2-C5-C6 176° | 19.39 |

### CS(=O)(=O)[C@H]1CC[C@@H]2CNCN[C@]2(F)C1

| conformer | shape | ΔE (kJ/mol) |
| --- | --- | --- |
| 1 | C1-S2-C5-C6 64°; S2 on C5 equatorial; C9 on C8 equatorial; N12 on C13 axial; F14 on C13 equatorial; C7 on C8 axial; F14 on C13 axial; C15 on C13 equatorial | 0.00 |
| 2 | C1-S2-C5-C6 173°; S2 on C5 equatorial; C9 on C8 equatorial; N12 on C13 axial; F14 on C13 equatorial; C7 on C8 axial; F14 on C13 axial; C15 on C13 equatorial | 0.70 |
| 3 | C1-S2-C5-C6 67° | 17.77 |
| 4 | C1-S2-C5-C6 -62° | 18.97 |
| 5 | C1-S2-C5-C6 176° | 27.07 |